## Calculated tautomeric equilibria (isolated molecules, 298.15 K, ±0.4 kcal/mol)

tautomer A	tautomer B	ΔH (A to B) (kcal/mol)	ΔG (A to B) (kcal/mol)	B at equilibrium (%)
CC(=O)c1cocc1C=O	C=C(O)c1cocc1C=O	9.6	11.0	<1
CC(=O)c1cocc1Cl	C=C(O)c1cocc1Cl	10.9	11.3	<1